**Bond lengths and angles, computed (gas phase, atoms numbered as in the SMILES, hydrogens last)**

O=C(/C=C(/O)C(F)(F)F)CCF:

| bond | length (Å) |
| --- | --- |
| O1=C2 | 1.215 |
| C2-C3 | 1.475 |
| C3=C4 | 1.340 |
| C4-O5 | 1.346 |
| C4-C6 | 1.527 |
| C6-F7 | 1.322 |
| C6-F8 | 1.354 |
| C6-F9 | 1.322 |
| C2-C10 | 1.510 |
| C10-C11 | 1.509 |
| C11-F12 | 1.389 |

| angle | value (degrees) |
| --- | --- |
| O1-C2-C3 | 123.8 |
| O1-C2-C10 | 121.3 |
| C3-C2-C10 | 114.9 |
| C2-C3-C4 | 126.5 |
| C3-C4-O5 | 119.3 |
| C3-C4-C6 | 125.7 |
| O5-C4-C6 | 115.1 |
| C4-C6-F7 | 112.6 |
| C4-C6-F8 | 108.5 |
| C4-C6-F9 | 112.6 |
| F7-C6-F8 | 106.6 |
| F7-C6-F9 | 109.5 |
| F8-C6-F9 | 106.6 |
| C2-C10-C11 | 111.8 |

O=C(/C=C(\O)C(F)(F)F)CCF:

| bond | length (Å) |
| --- | --- |
| O1=C2 | 1.235 |
| C2-C3 | 1.454 |
| C3=C4 | 1.351 |
| C4-O5 | 1.320 |
| C4-C6 | 1.513 |
| C6-F7 | 1.332 |
| C6-F8 | 1.331 |
| C6-F9 | 1.331 |
| C2-C10 | 1.503 |
| C10-C11 | 1.510 |
| C11-F12 | 1.387 |

| angle | value (degrees) |
| --- | --- |
| O1-C2-C3 | 121.4 |
| O1-C2-C10 | 120.6 |
| C3-C2-C10 | 118.0 |
| C2-C3-C4 | 119.4 |
| C3-C4-O5 | 125.5 |
| C3-C4-C6 | 122.6 |
| O5-C4-C6 | 111.9 |
| C4-C6-F7 | 111.4 |
| C4-C6-F8 | 110.7 |
| C4-C6-F9 | 110.7 |
| F7-C6-F8 | 108.0 |
| F7-C6-F9 | 108.0 |
| F8-C6-F9 | 108.0 |
| C2-C10-C11 | 112.4 |

CC(=O)/N=C/C=C\C#N:

| bond | length (Å) |
| --- | --- |
| C1-C2 | 1.499 |
| C2=O3 | 1.206 |
| C2-N4 | 1.423 |
| N4=C5 | 1.277 |
| C5-C6 | 1.455 |
| C6=C7 | 1.343 |
| C7-C8 | 1.430 |
| C8#N9 | 1.158 |

| angle | value (degrees) |
| --- | --- |
| C1-C2-O3 | 124.7 |
| C1-C2-N4 | 113.3 |
| O3-C2-N4 | 121.9 |
| C2-N4-C5 | 116.1 |
| N4-C5-C6 | 119.7 |
| C5-C6-C7 | 123.5 |
| C6-C7-C8 | 122.7 |
| C7-C8-N9 | 179.2 |

CC(=O)/N=C\C=C/C#N:

| bond | length (Å) |
| --- | --- |
| C1-C2 | 1.501 |
| C2=O3 | 1.209 |
| C2-N4 | 1.411 |
| N4=C5 | 1.276 |
| C5-C6 | 1.463 |
| C6=C7 | 1.343 |
| C7-C8 | 1.431 |
| C8#N9 | 1.158 |

| angle | value (degrees) |
| --- | --- |
| C1-C2-O3 | 124.4 |
| C1-C2-N4 | 113.3 |
| O3-C2-N4 | 122.1 |
| C2-N4-C5 | 120.9 |
| N4-C5-C6 | 125.7 |
| C5-C6-C7 | 122.6 |
| C6-C7-C8 | 122.9 |
| C7-C8-N9 | 179.1 |

C=C[C@H](COC)c1ccccc1:

| bond | length (Å) |
| --- | --- |
| C1=C2 | 1.332 |
| C2-C3 | 1.504 |
| C3-C4 | 1.521 |
| C4-O5 | 1.409 |
| O5-C6 | 1.408 |
| C3-C7 | 1.516 |
| C7:C8 | 1.394 |
| C8:C9 | 1.391 |
| C9:C10 | 1.390 |
| C10:C11 | 1.391 |
| C11:C12 | 1.391 |
| C12:C7 | 1.395 |

| angle | value (degrees) |
| --- | --- |
| C1-C2-C3 | 126.5 |
| C2-C3-C4 | 114.3 |
| C2-C3-C7 | 111.1 |
| C4-C3-C7 | 108.7 |
| C3-C4-O5 | 109.7 |
| C4-O5-C6 | 111.3 |
| C3-C7-C8 | 120.5 |
| C3-C7-C12 | 120.7 |
| C8-C7-C12 | 118.7 |
| C7-C8-C9 | 120.8 |
| C8-C9-C10 | 120.0 |
| C9-C10-C11 | 119.6 |
| C10-C11-C12 | 120.2 |
| C11-C12-C7 | 120.6 |

CC(C)CNC(=O)C(N)N:

| bond | length (Å) |
| --- | --- |
| C1-C2 | 1.522 |
| C2-C3 | 1.522 |
| C2-C4 | 1.526 |
| C4-N5 | 1.447 |
| N5-C6 | 1.343 |
| C6=O7 | 1.223 |
| C6-C8 | 1.533 |
| C8-N9 | 1.455 |
| C8-N10 | 1.450 |

| angle | value (degrees) |
| --- | --- |
| C1-C2-C3 | 111.1 |
| C1-C2-C4 | 111.3 |
| C3-C2-C4 | 109.4 |
| C2-C4-N5 | 113.4 |
| C4-N5-C6 | 121.6 |
| N5-C6-O7 | 124.3 |
| N5-C6-C8 | 115.0 |
| O7-C6-C8 | 120.7 |
| C6-C8-N9 | 111.3 |
| C6-C8-N10 | 107.1 |
| N9-C8-N10 | 113.4 |